Bonds broken and formed (computed, gas phase, 298.15 K, bond dissociation enthalpies in kcal/mol, machine-learned potential, ±0.6 kcal/mol)

CN(CC(C)(C)C)C(=O)CCO + hydrogen fluoride, F -> fluoromethane, CF + CC(C)(C)CNC(=O)CCO
Broken: C-N in CN(CC(C)(C)C)C(=O)CCO 88.5, F-H in hydrogen fluoride, F 136.3
Formed: C-F in fluoromethane, CF 110.3, N-H in CC(C)(C)CNC(=O)CCO 107.8
ΔH = 224.8 - 218.1 = 6.7 kcal/mol

CN(CC(C)(C)C)C(=O)CCl + bromine, BrBr -> CC(C)(C)Br + CN(CBr)C(=O)CCl
Broken: C-C in CN(CC(C)(C)C)C(=O)CCl 79.7, Br-Br in bromine, BrBr 46.0
Formed: C-Br in CC(C)(C)Br 71.1, C-Br in CN(CBr)C(=O)CCl 65.1
ΔH = 125.7 - 136.2 = -10.5 kcal/mol